Geometry of COCCC(=O)C(F)(F)F, C5H7F3O2, computed (isolated molecules, Å, at the energy minimum):

17
COCCC(=O)C(F)(F)F C5H7F3O2
C 0.981 0.983 -0.478
H -1.492 -0.153 1.621
H -0.816 -3.372 0.119
F 0.377 1.311 -2.736
C -0.714 -2.579 0.852
C -0.387 0.969 0.157
C 1.105 1.844 -1.752
O -0.694 -1.358 0.147
F 2.354 1.952 -2.163
H -0.474 1.882 0.752
H -1.559 -2.619 1.546
F 0.629 3.074 -1.515
H 0.213 -2.720 1.414
O 1.946 0.409 -0.055
H -1.153 1.018 -0.617
C -0.585 -0.256 1.017
H 0.268 -0.385 1.691

Rotational constants (GHz): 2.721, 0.667, 0.654